Distorted molecules: calculated positions (Å) and forces (eV/Å, ±0.009); atoms in the order of the SMILES, hydrogens last

# OCCC1C=CC=CC=C1

Energy above the relaxed shape: 1.36 eV

{"atoms": ["O", "C", "C", "C", "C", "C", "C", "C", "C", "C", "H", "H", "H", "H", "H", "H", "H", "H", "H", "H", "H", "H"],
 "positions": [[3.15, 0.52, 0.47], [2.28, -0.08, 1.48], [1.31, -1.02, 0.86], [0.19, -0.39, 0.1], [-0.72, 0.54, 0.85], [-1.48, 1.44, 0.3], [-1.75, 1.48, -1.12], [-1.68, 0.42, -1.97], [-1.58, -0.98, -1.65], [-0.74, -1.37, -0.61], [2.48, 1.22, 0.07], [1.81, 0.73, 2.12], [3.02, -0.55, 2.13], [0.79, -1.67, 1.63], [1.78, -1.83, 0.31], [0.73, 0.21, -0.74], [-0.65, 0.49, 1.98], [-2.05, 2.12, 0.97], [-2.13, 2.4, -1.48], [-2.18, 0.57, -3.0], [-2.03, -1.65, -2.17], [-0.59, -2.4, -0.34]],
 "forces": [[-3.49, 2.34, -0.72], [1.72, 0.94, 0.78], [-1.86, -2.06, 1.73], [0.04, 1.0, -2.88], [2.61, -2.0, 3.29], [-2.35, 1.84, -0.93], [0.65, -0.8, 0.43], [-2.53, 0.34, -2.17], [5.03, 4.07, 5.35], [0.09, 0.79, -0.82], [2.56, -1.94, 0.75], [0.2, -0.85, -0.9], [-0.51, -0.35, -0.01], [0.59, 0.86, 0.07], [0.5, 0.46, -0.61], [-1.08, -0.49, 0.89], [-0.17, -0.03, -1.37], [0.44, -0.37, -0.7], [-0.28, 0.85, -0.58], [1.18, 0.05, 1.72], [-2.99, -4.1, -3.37], [-0.34, -0.54, 0.07]]}

Bond to hydrogen, length, relaxed length, force on H away from its neighbour:
O1–H11 1.05 0.95 -3.22
C2–H12 1.13 1.10 -1.20
C2–H13 1.09 1.08 -0.20
C3–H14 1.13 1.09 -0.72
C3–H15 1.09 1.09 0.18
C4–H16 1.16 1.09 -1.39
C5–H17 1.13 1.08 -1.38
C6–H18 1.11 1.08 -0.87
C7–H19 1.06 1.09 1.04
C8–H20 1.15 1.08 -2.04
C9–H21 0.96 1.09 6.09
C10–H22 1.08 1.09 0.49

# O=CC/C=C\OS(=O)(=O)O

Energy above the relaxed shape: 0.95 eV

{"atoms": ["O", "C", "C", "C", "C", "O", "S", "O", "O", "O", "H", "H", "H", "H", "H", "H"],
 "positions": [[-0.93, 1.45, 0.82], [-1.54, 0.58, 1.18], [-1.53, -0.9, 0.72], [-0.92, -1.05, -0.64], [0.39, -0.9, -0.94], [1.22, -0.54, 0.02], [2.22, 0.68, -0.35], [2.95, 0.37, -1.48], [2.86, 0.98, 0.93], [1.28, 1.78, -0.74], [-2.1, 0.67, 2.11], [-0.93, -1.46, 1.41], [-2.5, -1.34, 0.7], [-1.63, -1.4, -1.51], [0.76, -0.9, -1.95], [0.4, 1.82, -0.23]],
 "forces": [[4.39, 6.21, -3.44], [-4.04, -7.36, 3.75], [1.4, 1.37, -1.39], [-0.68, -1.11, -2.48], [-3.03, -0.13, -1.25], [1.95, 1.0, 1.4], [0.99, -0.01, 5.7], [1.44, -0.83, -2.09], [-1.13, -0.74, -2.58], [-2.69, 1.49, -0.18], [-0.63, 0.19, 0.3], [0.22, -0.04, 0.78], [-1.17, -0.14, 0.32], [1.52, 0.75, 1.69], [0.17, -0.32, -0.16], [1.29, -0.34, -0.35]]}

Bond to hydrogen, length, relaxed length, force on H away from its neighbour:
C2–H11 1.09 1.10 0.60
C3–H12 1.07 1.11 0.65
C3–H13 1.07 1.09 1.12
C4–H14 1.18 1.08 -2.39
C5–H15 1.08 1.07 0.21
O10–H16 1.02 0.97 -1.30

# C/C(Br)=C/[C@@H]1CO1

Energy above the relaxed shape: 0.14 eV

{"atoms": ["C", "C", "Br", "C", "C", "C", "O", "H", "H", "H", "H", "H", "H", "H"],
 "positions": [[0.98, -1.56, 1.64], [0.75, -0.86, 0.39], [2.07, -1.25, -0.95], [-0.28, -0.04, 0.11], [-0.52, 0.63, -1.2], [-1.15, 1.96, -1.18], [-1.89, 0.82, -1.54], [1.02, -2.66, 1.54], [1.96, -1.23, 2.09], [0.19, -1.3, 2.36], [-0.96, 0.13, 0.89], [0.09, 0.37, -2.02], [-0.93, 2.64, -1.99], [-1.33, 2.46, -0.24]],
 "forces": [[0.79, -0.25, 1.65], [-0.65, 0.63, -1.36], [-0.17, 0.08, 0.15], [1.8, -0.76, -1.54], [-0.23, 0.17, 1.45], [0.69, 0.35, -0.24], [-0.79, -0.12, 0.15], [0.0, 0.53, -0.09], [-0.77, -0.4, -0.36], [0.15, -0.13, -0.14], [-1.07, 0.32, 0.97], [0.61, -0.26, -0.58], [-0.01, 0.07, -0.24], [-0.35, -0.23, 0.18]]}

Bond to hydrogen, length, relaxed length, force on H away from its neighbour:
C1–H8 1.11 1.09 -0.52
C1–H9 1.13 1.09 -0.93
C1–H10 1.10 1.09 -0.23
C4–H11 1.05 1.08 1.47
C5–H12 1.05 1.09 0.87
C6–H13 1.08 1.08 0.22
C6–H14 1.08 1.08 0.11

# Cl/C=C/[C@@H]1C[C@H]1Cl

Energy above the relaxed shape: 0.11 eV

{"atoms": ["Cl", "C", "C", "C", "C", "C", "Cl", "H", "H", "H", "H", "H", "H"],
 "positions": [[-0.82, 3.4, 0.81], [-0.66, 1.71, 0.72], [-0.51, 1.06, -0.43], [-0.32, -0.39, -0.55], [0.1, -1.24, 0.63], [1.05, -0.96, -0.52], [1.48, -2.28, -1.58], [-0.79, 1.26, 1.64], [-0.39, 1.65, -1.37], [-0.98, -0.84, -1.28], [0.3, -0.74, 1.56], [-0.34, -2.24, 0.68], [1.88, -0.3, -0.3]],
 "forces": [[0.01, 0.64, -0.07], [-0.13, 0.26, -1.45], [0.6, 0.89, -0.6], [-0.52, -0.01, -0.19], [-0.22, -0.19, -0.67], [0.38, -0.14, 0.98], [0.0, 0.0, -0.16], [-0.07, -0.95, 1.46], [-0.22, -0.41, 0.68], [-0.01, -0.25, 0.15], [0.05, -0.05, 0.07], [0.24, 0.29, 0.05], [-0.11, -0.09, -0.24]]}

Bond to hydrogen, length, relaxed length, force on H away from its neighbour:
C2–H8 1.03 1.08 1.72
C3–H9 1.12 1.08 -0.81
C4–H10 1.08 1.09 0.01
C5–H11 1.07 1.08 0.05
C5–H12 1.09 1.08 -0.36
C6–H13 1.08 1.08 -0.19

# C#CC/C=C\CC#CC

Energy above the relaxed shape: 1.54 eV

{"atoms": ["C", "C", "C", "C", "C", "C", "C", "C", "C", "H", "H", "H", "H", "H", "H", "H", "H", "H", "H"],
 "positions": [[1.42, 0.62, 4.48], [0.83, 0.15, 3.42], [0.28, -0.35, 2.29], [-0.55, 0.65, 1.51], [-0.48, 1.09, 0.23], [0.68, 0.59, -0.7], [0.06, -0.06, -1.89], [-0.38, -0.66, -2.84], [-0.94, -1.27, -3.97], [1.93, 1.08, 5.25], [-0.48, -1.24, 2.64], [0.92, -0.8, 1.58], [-1.4, 1.1, 2.16], [-1.14, 1.76, -0.2], [1.32, -0.05, -0.23], [1.2, 1.41, -0.99], [-2.06, -1.45, -3.88], [-0.46, -2.29, -4.14], [-0.76, -0.63, -4.84]],
 "forces": [[-3.75, -2.95, -6.65], [5.42, 4.12, 8.89], [-4.69, -2.94, -2.69], [-2.68, 2.04, 0.56], [3.11, -2.82, 1.56], [-5.13, 0.22, -0.9], [0.57, -0.21, 0.27], [0.68, 1.34, 2.17], [-1.37, -2.19, -1.76], [0.53, 0.49, 1.03], [1.61, 1.89, -0.96], [1.25, -0.72, -0.31], [1.46, -0.8, -1.18], [-1.15, 1.06, -0.4], [1.87, -2.07, 1.55], [1.62, 2.4, -0.95], [1.35, 0.26, -0.08], [-0.6, 1.19, -0.06], [-0.1, -0.32, -0.11]]}

Bond to hydrogen, length, relaxed length, force on H away from its neighbour:
C1–H10 1.03 1.06 1.25
C3–H11 1.22 1.09 -2.65
C3–H12 1.06 1.08 1.27
C4–H13 1.16 1.08 -2.04
C5–H14 1.03 1.09 1.59
C6–H15 1.02 1.08 3.19
C6–H16 1.01 1.09 3.05
C9–H17 1.14 1.09 -1.38
C9–H18 1.14 1.09 -1.31
C9–H19 1.09 1.09 -0.12

# C=CCC(=C)CO/C=C\P(C)C

Energy above the relaxed shape: 3.16 eV

{"atoms": ["C", "C", "C", "C", "C", "C", "O", "C", "C", "P", "C", "C", "H", "H", "H", "H", "H", "H", "H", "H", "H", "H", "H", "H", "H", "H", "H", "H", "H"],
 "positions": [[0.12, -1.82, -2.51], [-1.01, -1.1, -2.54], [-1.11, 0.25, -1.98], [-2.38, 0.25, -0.93], [-3.44, 0.85, -1.0], [-2.1, -0.8, 0.1], [-0.76, -0.54, 0.74], [-0.61, 0.69, 1.38], [0.69, 1.18, 1.49], [2.08, 0.36, 0.78], [3.43, 1.31, 1.48], [2.23, -1.13, 1.85], [0.26, -2.73, -2.94], [0.98, -1.44, -1.92], [-1.82, -1.52, -3.19], [-0.16, 0.64, -1.56], [-1.46, 0.98, -2.62], [-3.7, 1.6, -1.92], [-4.15, 0.82, -0.24], [-2.8, -0.5, 0.99], [-2.09, -1.89, -0.18], [-1.5, 1.18, 1.78], [0.74, 2.17, 1.84], [3.33, 2.41, 0.93], [4.39, 0.88, 1.15], [3.4, 1.43, 2.59], [3.3, -1.52, 1.56], [2.42, -0.77, 2.75], [1.46, -1.69, 1.59]],
 "forces": [[0.84, 2.69, 2.27], [0.24, -1.3, -2.03], [-2.12, 0.31, 2.78], [9.68, -5.44, -1.02], [-6.06, 6.35, -4.09], [0.06, 1.54, 4.01], [-0.89, 0.24, -0.17], [2.03, -0.7, -0.88], [-3.22, -1.21, -0.33], [0.08, -1.0, -0.93], [0.47, 3.26, -0.67], [5.51, 1.64, -4.24], [-0.01, -2.39, -1.27], [-0.68, -0.19, -0.52], [0.36, 0.69, 0.86], [-0.52, -0.59, 0.32], [-0.47, 1.35, -2.19], [0.72, -1.81, 2.36], [-1.45, -0.26, 1.13], [0.58, -1.43, -1.5], [-0.09, 1.47, 0.19], [0.15, -0.09, -0.25], [0.3, 1.21, 0.84], [0.51, -2.57, 1.63], [-0.39, 0.24, 0.23], [0.08, 0.0, -0.95], [-2.25, 0.03, 0.12], [-0.24, 1.09, 4.61], [-3.24, -3.1, -0.33]]}

Bond to hydrogen, length, relaxed length, force on H away from its neighbour:
C1–H13 1.02 1.08 2.68
C1–H14 1.11 1.09 -0.87
C2–H15 1.12 1.08 -1.02
C3–H16 1.11 1.10 -0.53
C3–H17 1.03 1.09 2.47
C5–H18 1.22 1.08 -3.06
C5–H19 1.04 1.08 1.82
C6–H20 1.17 1.09 -1.85
C6–H21 1.13 1.09 -1.47
C8–H22 1.09 1.08 -0.25
C9–H23 1.05 1.08 1.43
C11–H24 1.23 1.09 -3.06
C11–H25 1.10 1.09 -0.50
C11–H26 1.12 1.09 -0.95
C12–H27 1.18 1.09 -2.09
C12–H28 0.99 1.08 4.55
C12–H29 0.99 1.09 4.37

# C=C[C@@H](CN)COC(F)(F)F

Energy above the relaxed shape: 6.52 eV

{"atoms": ["C", "C", "C", "C", "N", "C", "O", "C", "F", "F", "F", "H", "H", "H", "H", "H", "H", "H", "H", "H", "H"],
 "positions": [[-0.21, 1.56, 2.69], [0.03, 1.23, 1.43], [-0.61, 0.19, 0.63], [-1.41, 0.74, -0.66], [-0.63, 1.31, -1.68], [0.8, -0.49, 0.24], [0.33, -1.71, -0.72], [1.48, -2.29, -1.16], [1.99, -1.73, -1.91], [0.7, -3.39, -1.74], [2.18, -3.01, -0.27], [-0.73, 0.68, 3.31], [0.0, 2.42, 3.23], [0.47, 2.15, 0.86], [-1.18, -0.43, 1.33], [-1.88, -0.38, -1.09], [-2.19, 1.33, -0.26], [-0.19, 0.73, -2.26], [-1.12, 1.91, -2.18], [1.12, -1.05, 1.06], [1.27, 0.0, -0.42]],
 "forces": [[-1.95, -4.76, 1.45], [-0.44, 5.36, -0.58], [3.15, 0.21, -1.22], [-0.12, -6.37, 0.7], [1.08, 0.88, 5.37], [-8.8, -6.07, 1.62], [1.67, 3.16, 3.38], [-16.92, -15.06, 13.95], [13.23, 11.79, -15.85], [1.71, -0.56, -1.31], [1.15, 1.35, 0.47], [0.91, 2.18, -1.07], [0.81, 1.31, 0.49], [-0.37, -1.89, 0.38], [-0.15, -0.27, -0.71], [0.68, 3.1, 1.27], [-0.63, 0.79, -0.2], [2.07, -3.34, -2.58], [-2.73, 3.67, -2.83], [1.38, 0.19, 0.99], [4.26, 4.32, -3.71]]}

Bond to hydrogen, length, relaxed length, force on H away from its neighbour:
C1–H12 1.20 1.08 -2.56
C1–H13 1.04 1.08 1.51
C2–H14 1.17 1.08 -1.81
C3–H15 1.10 1.09 -0.22
C4–H16 1.29 1.09 -3.37
C4–H17 1.06 1.09 0.83
N5–H18 0.93 1.01 4.67
N5–H19 0.92 1.01 5.37
C6–H20 1.04 1.09 1.10
C6–H21 0.95 1.09 6.94

# CC(=O)O[C@@H](CC#N)c1ccco1

Energy above the relaxed shape: 1.25 eV

{"atoms": ["C", "C", "O", "O", "C", "C", "C", "N", "C", "C", "C", "C", "O", "H", "H", "H", "H", "H", "H", "H", "H", "H"],
 "positions": [[-1.66, -2.11, -1.89], [-0.45, -1.38, -1.49], [0.7, -1.74, -1.49], [-0.75, -0.13, -0.97], [0.35, 0.63, -0.43], [-0.18, 2.06, -0.54], [-0.43, 2.42, -1.93], [-0.76, 2.74, -2.94], [0.65, 0.24, 0.93], [1.66, -0.54, 1.44], [1.5, -0.56, 2.82], [0.33, 0.28, 3.05], [-0.13, 0.69, 1.98], [-2.24, -2.32, -1.03], [-1.32, -3.03, -2.32], [-2.22, -1.47, -2.61], [1.11, 0.46, -1.04], [0.54, 2.79, -0.13], [-1.06, 2.23, 0.13], [2.43, -1.01, 0.82], [2.04, -1.05, 3.68], [-0.1, 0.53, 4.04]],
 "forces": [[0.18, 0.56, -1.44], [1.48, 2.14, 1.68], [-0.41, -0.63, -0.5], [-1.03, -1.23, -0.62], [-4.61, 0.99, 1.77], [0.49, 1.04, 0.82], [0.83, -1.48, 5.56], [-1.38, 1.56, -5.32], [1.03, -0.61, 1.16], [0.21, 0.0, -1.38], [-2.2, 1.38, 3.04], [4.6, -3.95, 4.82], [-1.99, 2.11, -4.81], [-0.69, -0.02, 0.72], [-0.16, -0.4, -0.39], [0.19, -0.66, 0.58], [3.88, -0.56, -2.48], [0.09, -0.47, -0.25], [0.33, -0.48, -0.92], [-0.5, 0.23, 0.45], [-0.36, 0.48, -1.36], [0.02, 0.0, -1.13]]}

Bond to hydrogen, length, relaxed length, force on H away from its neighbour:
C1–H14 1.06 1.08 0.97
C1–H15 1.07 1.08 0.45
C1–H16 1.11 1.09 -0.85
C5–H17 0.99 1.09 4.61
C6–H18 1.10 1.09 -0.34
C6–H19 1.12 1.09 -0.88
C10–H20 1.09 1.08 -0.71
C11–H21 1.13 1.07 -1.42
C12–H22 1.11 1.08 -1.02